Conformers (calculated, gas phase, atoms numbered as in the SMILES, hydrogens last, ±0.1 kcal/mol)

CC(=O)[C@H]1C[C@H](C(N)=O)[C@@H](Br)N1:

conformer: shape | relative energy (kcal/mol)
1: C1-C2-C4-C5 55°; C5-C6-C7-N8 -86°; C6-C7-N8-H20 176°; hydrogen bond N8-H···N12 2.16 Å | 0.00
2: C1-C2-C4-C5 -153°; C5-C6-C7-N8 98°; C6-C7-N8-H20 -176° | 3.45
3: C1-C2-C4-C5 72°; C5-C6-C7-N8 175°; C6-C7-N8-H20 7° | 4.28
4: C1-C2-C4-C5 84°; C5-C6-C7-N8 168°; C6-C7-N8-H20 173° | 5.79

CC(=O)[C@H]1C[C@@H](C(N)=O)[C@@H](Br)N1:

1: C1-C2-C4-C5 52°; C5-C6-C7-N8 162°; C6-C7-N8-H20 -31° | 0.00
2: C1-C2-C4-C5 52°; C5-C6-C7-N8 3°; C6-C7-N8-H20 171° | 0.99
3: C1-C2-C4-C5 -82°; C5-C6-C7-N8 175°; C6-C7-N8-H20 -26° | 3.16

CC(=O)[C@H]1C[C@H](C(N)=O)CCO1:

1: C1-C2-C4-C5 -140°; C5-C6-C7-N8 51°; C6-C7-N8-H20 -3°; C2 on C4 equatorial; C7 on C6 axial | 0.00
2: C1-C2-C4-C5 -154°; C5-C6-C7-N8 132°; C6-C7-N8-H20 -180°; C2 on C4 equatorial; C7 on C6 axial | 0.51
3: C1-C2-C4-C5 -158°; C5-C6-C7-N8 145°; C6-C7-N8-H20 -10°; C2 on C4 equatorial; C7 on C6 axial | 0.54
4: C1-C2-C4-C5 -167°; C5-C6-C7-N8 -60°; C6-C7-N8-H20 1°; C2 on C4 axial; C7 on C6 equatorial | 3.05

CC(=O)[C@H]1C[C@H](Br)[C@H](C(N)=O)[C@H](C)C1:

1: C1-C2-C4-C5 153°; C6-C8-C9-N10 117°; C8-C9-N10-H23 -170°; C2 on C4 axial; Br7 on C6 equatorial; C9 on C8 axial; C13 on C12 equatorial | 0.00
2: C1-C2-C4-C5 53°; C6-C8-C9-N10 119°; C8-C9-N10-H23 -171°; C2 on C4 axial; Br7 on C6 equatorial; C9 on C8 axial; C13 on C12 equatorial | 0.24
3: C1-C2-C4-C5 91°; C6-C8-C9-N10 3°; C8-C9-N10-H23 -176°; C2 on C4 equatorial; Br7 on C6 axial; C9 on C8 equatorial; C13 on C12 axial | 4.17
4: C1-C2-C4-C5 164°; C6-C8-C9-N10 -15°; C8-C9-N10-H23 32°; C2 on C4 axial; Br7 on C6 equatorial; C9 on C8 axial; C13 on C12 equatorial | 4.35

CC(=O)[C@H]1C[C@H](Br)[C@@H](C(N)=O)[C@H](C)C1:

1: C1-C2-C4-C5 -175°; C6-C8-C9-N10 -115°; C8-C9-N10-H23 169°; C2 on C4 axial; Br7 on C6 equatorial; C9 on C8 equatorial; C13 on C12 equatorial | 0.00
2: C1-C2-C4-C5 45°; C6-C8-C9-N10 -123°; C8-C9-N10-H23 171°; C2 on C4 axial; Br7 on C6 equatorial; C9 on C8 equatorial; C13 on C12 equatorial | 0.51
3: C1-C2-C4-C5 178°; C6-C8-C9-N10 50°; C8-C9-N10-H23 -172°; C2 on C4 axial; Br7 on C6 equatorial; C9 on C8 equatorial; C13 on C12 equatorial | 2.00
4: C1-C2-C4-C5 62°; C6-C8-C9-N10 -126°; C8-C9-N10-H23 16° | 5.08
5: C1-C2-C4-C5 58°; C6-C8-C9-N10 -127°; C8-C9-N10-H23 0° | 5.43

CC(=O)[C@H]1C[C@H](C)[C@H]1C(C)(C)C:

1: C1-C2-C4-C5 155°; C6-C8-C9-C10 -59° | 0.00
2: C1-C2-C4-C5 162°; C6-C8-C9-C10 171° | 0.17
3: C1-C2-C4-C5 -16°; C6-C8-C9-C10 54° | 0.77
4: C1-C2-C4-C5 16°; C6-C8-C9-C10 -177° | 2.36